**Reaction thermochemistry (calculated, isolated molecules, 298.15 K, machine-learned potential, ±0.7 kcal/mol)**

reaction	heat of reaction (kcal/mol)
O=S(=O)(CCl)c1ccc(C2CC2)nc1 + Cl -> CS(=O)(=O)c1ccc(C2CC2)nc1 + ClCl	21.3
CCCc1ccc(S(C)(=O)=O)cn1 -> CS(=O)(=O)c1ccc(C2CC2)nc1 + [H][H]	33.9
NCc1oc(-c2ccccc2)cc1OC(=O)CCl + Cl -> CC(=O)Oc1cc(-c2ccccc2)oc1CN + ClCl	23.1
CC(=O)O + NCc1oc(-c2ccccc2)cc1O -> CC(=O)Oc1cc(-c2ccccc2)oc1CN + O	3.5
CC(C)(C)C1OC(=O)C(F)C1Cl + Cl -> CC(C)(C)C1CC(F)C(=O)O1 + ClCl	26.6
CC + CC(C)C1CC(F)C(=O)O1 -> CC(C)(C)C1CC(F)C(=O)O1 + C	-4.7
O=S1COCC2CCSCCC21 + O -> C1CC2COCSC2CCS1 + OO	50.4
ClC1OCSC2CCSCCC12 + Cl -> C1CC2COCSC2CCS1 + ClCl	31.0